Conformers, calculated (gas phase, atoms numbered as in the SMILES, hydrogens last, ±0.1 kcal/mol)

C[Si](C)(C)N(O)[C@H]1CCCO1

{"conformer": "1", "shape": "C1-Si2-N5-O6 -172°; Si2-N5-O6-H21 -113°; Si2-N5-C7-C8 180°", "relative_energy_kcal_per_mol": 0.00}
{"conformer": "2", "shape": "C1-Si2-N5-O6 57°; Si2-N5-O6-H21 129°; Si2-N5-C7-C8 86°", "relative_energy_kcal_per_mol": 0.60}
{"conformer": "3", "shape": "C1-Si2-N5-O6 72°; Si2-N5-O6-H21 115°; Si2-N5-C7-C8 -156°", "relative_energy_kcal_per_mol": 1.76}
{"conformer": "4", "shape": "C1-Si2-N5-O6 -52°; Si2-N5-O6-H21 -89°; Si2-N5-C7-C8 -48°; hydrogen bond O6-H···O11 2.21 Å", "relative_energy_kcal_per_mol": 2.68}

c1ccc(Cc2ccn[nH]2)cc1

{"conformer": "1", "shape": "C3-C4-C5-C6 76°; C4-C5-C6-C7 -158°", "relative_energy_kcal_per_mol": 0.00}
{"conformer": "2", "shape": "C3-C4-C5-C6 -122°; C4-C5-C6-C7 -143°", "relative_energy_kcal_per_mol": 0.06}
{"conformer": "3", "shape": "C3-C4-C5-C6 -80°; C4-C5-C6-C7 -19°", "relative_energy_kcal_per_mol": 0.87}

OB(O)c1ccc(S)cc1

{"conformer": "1", "shape": "H11-O1-B2-O3 0°; O1-B2-O3-H12 178°; O1-B2-C4-C5 -5°; C6-C7-S8-H15 0°", "relative_energy_kcal_per_mol": 0.00}
{"conformer": "2", "shape": "H11-O1-B2-O3 180°; O1-B2-O3-H12 0°; O1-B2-C4-C5 0°; C6-C7-S8-H15 -1°", "relative_energy_kcal_per_mol": 0.06}
{"conformer": "3", "shape": "H11-O1-B2-O3 0°; O1-B2-O3-H12 0°; O1-B2-C4-C5 2°; C6-C7-S8-H15 -94°", "relative_energy_kcal_per_mol": 3.19}

CC(=O)Nc1ccc(-c2ccccc2)nn1

{"conformer": "1", "shape": "C1-C2-N4-C5 -178°; C2-N4-C5-C6 -1°; C7-C8-C9-C10 27°", "relative_energy_kcal_per_mol": 0.00}
{"conformer": "2", "shape": "C1-C2-N4-C5 0°; C2-N4-C5-C6 179°; C7-C8-C9-C10 -29°", "relative_energy_kcal_per_mol": 4.67}
{"conformer": "3", "shape": "C1-C2-N4-C5 1°; C2-N4-C5-C6 -2°; C7-C8-C9-C10 -154°", "relative_energy_kcal_per_mol": 5.70}

CC(=O)C[C@@H]1CC[C@H](c2ccco2)CC1

{"conformer": "1", "shape": "C1-C2-C4-C5 59°; C2-C4-C5-C6 -179°; C7-C8-C9-C10 -56°; C4 on C5 axial; C9 on C8 equatorial", "relative_energy_kcal_per_mol": 0.00}
{"conformer": "2", "shape": "C1-C2-C4-C5 168°; C2-C4-C5-C6 -70°; C7-C8-C9-C10 116°", "relative_energy_kcal_per_mol": 2.78}
{"conformer": "3", "shape": "C1-C2-C4-C5 -164°; C2-C4-C5-C6 -172°; C7-C8-C9-C10 121°", "relative_energy_kcal_per_mol": 2.93}
{"conformer": "4", "shape": "C1-C2-C4-C5 -170°; C2-C4-C5-C6 -167°; C7-C8-C9-C10 118°", "relative_energy_kcal_per_mol": 3.09}
{"conformer": "5", "shape": "C1-C2-C4-C5 -163°; C2-C4-C5-C6 -174°; C7-C8-C9-C10 119°", "relative_energy_kcal_per_mol": 3.35}

CC(=O)C[C@@H]1CC[C@@H](c2ccco2)CC1

{"conformer": "1", "shape": "C1-C2-C4-C5 167°; C2-C4-C5-C6 -69°; C7-C8-C9-C10 6°; C4 on C5 equatorial; C9 on C8 equatorial", "relative_energy_kcal_per_mol": 0.00}
{"conformer": "2", "shape": "C1-C2-C4-C5 -165°; C2-C4-C5-C6 -168°; C7-C8-C9-C10 -120°; C4 on C5 equatorial; C9 on C8 equatorial", "relative_energy_kcal_per_mol": 0.27}
{"conformer": "3", "shape": "C1-C2-C4-C5 62°; C2-C4-C5-C6 -180°; C7-C8-C9-C10 -116°; C4 on C5 equatorial; C9 on C8 equatorial", "relative_energy_kcal_per_mol": 0.88}
{"conformer": "4", "shape": "C1-C2-C4-C5 180°; C2-C4-C5-C6 63°; C7-C8-C9-C10 -118°; C4 on C5 equatorial; C9 on C8 equatorial", "relative_energy_kcal_per_mol": 1.62}